## Reaction enthalpies from bond strengths, calculated (isolated molecules, 298.15 K, bond dissociation enthalpies in kcal/mol, ±0.5 kcal/mol)

C#CC1CCC([N+](=O)[O-])C1 + bromine (BrBr) -> bromoacetylene (C#CBr) + O=[N+]([O-])C1CCC(Br)C1; broken C-C in C#CC1CCC([N+](=O)[O-])C1 122.3, Br-Br in bromine (BrBr) 46.0; formed C-Br in bromoacetylene (C#CBr) 95.3, C-Br in O=[N+]([O-])C1CCC(Br)C1 69.4; ΔH 168.3 - 164.7 = 3.6 kcal/mol

CN1CCC(Cl)CC1 + chloromethane (CCl) -> methane (C) + CN1CCC(Cl)C(Cl)C1; broken H-C in CN1CCC(Cl)CC1 99.5, C-Cl in chloromethane (CCl) 83.6; formed H-C in methane (C) 104.7, C-Cl in CN1CCC(Cl)C(Cl)C1 83.8; ΔH 183.1 - 188.5 = -5.4 kcal/mol